Calculated electron affinities of radicals (isolated molecules, 298.15 K, ±1.8 kJ/mol)

| radical | anion | electron affinity (kJ/mol) |
| --- | --- | --- |
| C=CCN(C)C=CC[O] | C=CCN(C)C=CC[O-] | 180.6 |
| C=C=CC[S] | C=C=CC[S-] | 211.9 |
| [SiH3]OC[S] | [SiH3]OC[S-] | 217.4 |
| [CH2]C(=O)Oc1ccc(SC)o1 | [CH2-]C(=O)Oc1ccc(SC)o1 | 233.4 |